## Tautomeric equilibria (computed, isolated molecules, 298.15 K, from a machine-learned potential, ±3 kJ/mol)

tautomer A: tautomer B; ΔH (A to B) (kJ/mol); ΔG (A to B) (kJ/mol)
COc1c[nH]c(C=Cc2ccccc2)c1: COC1=CC(=CCc2ccccc2)N=C1; 35.9; 38.1